Heats of reaction, computed (gas phase, 298.15 K, ±2 kJ/mol):

reaction: type; reaction enthalpy (kJ/mol); ΔG (kJ/mol)
CN(CC1CC1)N=O + C (methane) ⇌ CC1CC1 (methylcyclopropane) + CN(C)N=O: exchange of groups with methane; 19.8; 10.2
CN(CC1CC1)N=O + [H][H] (hydrogen) ⇌ CCCCN(C)N=O: opening of the three-membered ring with hydrogen; -149.6; -116.1
CN(CC1CCC1)N=O + ClCl (chlorine) ⇌ O=NN(CCl)CC1CCC1 + Cl (hydrogen chloride): chlorination of a saturated carbon; -119.7; -116.4
CN(CC1CCC1)N=O + C (methane) ⇌ CC1CCC1 (methylcyclobutane) + CN(C)N=O: exchange of groups with methane; 19.4; 9.2
CN(CC1CO1)N=O + O (water) ⇌ CN(CC(O)CO)N=O: opening of the epoxide with water; -95.0; -48.9
CN(CC1CO1)N=O + ClCl (chlorine) ⇌ O=NN(CCl)CC1CO1 + Cl (hydrogen chloride): chlorination of a saturated carbon; -119.2; -116.1